**Calculated conformers (gas phase, atoms numbered as in the SMILES, hydrogens last, ±0.4 kJ/mol)**

CC(C)[C@]1(S(C)(=O)=O)SCC[C@@]1(C)C[C@@H]1CCCOC1:

| conformer | shape | energy above the lowest (kJ/mol) |
| --- | --- | --- |
| 1 | C1-C2-C4-S5 57°; C2-C4-S5-C6 -80°; C11-C12-C14-C15 -89°; C12-C14-C15-C16 -170°; C14 on C15 equatorial | 0.00 |
| 2 | C1-C2-C4-S5 -79°; C2-C4-S5-C6 -67°; C11-C12-C14-C15 -84°; C12-C14-C15-C16 -171°; C14 on C15 equatorial | 10.36 |
| 3 | C1-C2-C4-S5 -71°; C2-C4-S5-C6 -77°; C11-C12-C14-C15 -71°; C12-C14-C15-C16 -93° | 23.89 |
| 4 | C1-C2-C4-S5 -81°; C2-C4-S5-C6 -70°; C11-C12-C14-C15 -43°; C12-C14-C15-C16 77°; C14 on C15 equatorial | 26.41 |
| 5 | C1-C2-C4-S5 179°; C2-C4-S5-C6 -88°; C11-C12-C14-C15 -41°; C12-C14-C15-C16 -75°; C14 on C15 equatorial | 29.53 |

CC(C)[C@]1(S(N)(=O)=O)CCC[C@H](N)C1:

| conformer | shape | energy above the lowest (kJ/mol) |
| --- | --- | --- |
| 1 | C1-C2-C4-S5 158°; C2-C4-S5-N6 -59°; C4-S5-N6-H22 117°; C11-C12-N13-H31 60°; C2 on C4 equatorial; S5 on C4 axial; N13 on C12 equatorial | 0.00 |
| 2 | C1-C2-C4-S5 -79°; C2-C4-S5-N6 -61°; C4-S5-N6-H22 118°; C11-C12-N13-H31 177°; C2 on C4 equatorial; S5 on C4 axial; N13 on C12 equatorial | 1.69 |
| 3 | C1-C2-C4-S5 55°; C2-C4-S5-N6 -75°; C4-S5-N6-H22 -126°; C11-C12-N13-H31 65°; C2 on C4 equatorial; S5 on C4 axial; N13 on C12 equatorial | 2.35 |
| 4 | C1-C2-C4-S5 64°; C2-C4-S5-N6 178°; C4-S5-N6-H22 120°; C11-C12-N13-H31 61°; C2 on C4 equatorial; S5 on C4 axial; N13 on C12 equatorial | 6.45 |
| 5 | C1-C2-C4-S5 -64°; C2-C4-S5-N6 -161°; C4-S5-N6-H22 -122°; C11-C12-N13-H31 -179°; C2 on C4 equatorial; S5 on C4 axial; N13 on C12 equatorial | 8.38 |